Calculated positions (Å) and forces (eV/Å, ±0.009), distorted molecules. Atoms in the order of the SMILES, hydrogens last

# N/C=C\CC(F)F

Energy above the relaxed shape: 0.272 eV

14
positions, forces
N 0.249 1.085 1.698 0.821 -0.490 1.279
C 0.586 -0.249 1.520 -2.282 -1.005 -3.620
C 0.087 -1.022 0.453 1.775 0.541 2.979
C -0.802 -0.484 -0.597 -0.162 0.814 -0.095
C -0.036 0.164 -1.730 0.177 -1.101 -1.012
F -0.912 0.475 -2.757 0.447 0.253 0.613
F 0.552 1.305 -1.295 -0.015 0.242 -0.259
H 0.871 1.532 2.367 -0.466 0.161 -0.510
H 0.077 1.606 0.869 0.070 0.325 -0.336
H 1.166 -0.715 2.260 0.655 -0.382 0.889
H 0.371 -2.089 0.473 -0.253 0.754 -0.195
H -1.525 0.262 -0.180 0.532 -0.465 -0.402
H -1.361 -1.277 -1.051 -0.468 -0.448 -0.181
H 0.753 -0.494 -2.214 -0.830 0.800 0.847

Bond to hydrogen, length, relaxed length, force on H away from its neighbour:
N1–H8 1.017 1.004 -0.550
N1–H9 0.994 1.006 0.438
C2–H10 1.049 1.081 1.159
C3–H11 1.104 1.079 -0.797
C4–H12 1.119 1.093 -0.803
C4–H13 1.071 1.089 0.653
C5–H14 1.136 1.089 -1.401

# CN(C)[C@@H](Br)CCc1cccs1

Energy above the relaxed shape: 1.241 eV

26
positions, forces
C -0.947 -0.840 -2.237 1.506 -0.137 -2.673
N -1.180 -0.095 -1.090 -1.019 0.839 2.561
C -2.614 0.108 -0.849 1.374 0.910 -0.810
C -0.339 0.973 -0.740 1.663 -2.416 -3.823
Br -0.616 2.494 -2.135 0.022 0.356 0.006
C -0.462 1.560 0.588 -0.536 2.802 -0.736
C -0.175 0.544 1.666 -4.202 2.335 0.377
C 1.039 -0.078 1.540 6.016 -2.100 0.551
C 1.359 -1.348 1.178 -1.703 -1.370 -1.416
C 2.730 -1.708 1.103 0.429 1.400 1.139
C 3.554 -0.721 1.593 -3.744 0.848 -0.361
S 2.567 0.684 1.998 0.157 -0.287 -0.187
H -1.162 -0.298 -3.200 -0.376 -0.245 0.693
H 0.118 -1.042 -2.347 0.195 -0.132 0.265
H -1.441 -1.804 -2.246 -0.321 0.024 0.199
H -2.736 0.536 0.129 -0.441 -0.035 0.338
H -2.999 0.786 -1.621 -0.168 0.086 0.199
H -3.070 -0.835 -0.978 -0.733 -0.920 0.256
H 0.746 0.658 -1.084 -2.063 0.738 1.132
H -1.463 2.139 0.642 1.503 -1.156 0.373
H 0.308 2.369 0.490 -0.520 -0.509 0.918
H -0.980 -0.171 1.665 -0.285 -0.499 -0.066
H -0.296 1.096 2.571 0.166 0.202 0.995
H 0.527 -2.010 0.834 0.907 0.418 0.347
H 3.131 -2.630 0.799 0.089 -1.095 -0.415
H 4.572 -0.631 1.680 2.083 -0.060 0.139

Bond to hydrogen, length, relaxed length, force on H away from its neighbour:
C1–H13 1.126 1.095 -0.639
C1–H14 1.090 1.088 0.188
C1–H15 1.083 1.088 0.123
C3–H16 1.075 1.086 0.344
C3–H17 1.097 1.096 -0.028
C3–H18 1.055 1.088 1.107
C4–H19 1.181 1.084 -2.422
C6–H20 1.158 1.090 -1.860
C6–H21 1.121 1.090 -0.805
C7–H22 1.077 1.090 0.545
C7–H23 1.067 1.091 0.930
C9–H24 1.117 1.080 -1.030
C10–H25 1.050 1.079 1.115
C11–H26 1.026 1.076 2.074